Acidities (computed, gas phase, 298.15 K, machine-learned potential, ±2 kJ/mol)

Brc1ccc2cc[nH]c2c1

| ion formed | atom | deprotonation enthalpy (kJ/mol) |
| --- | --- | --- |
| Brc1ccc2cc[n-]c2c1 | N | 1435 |

CCC(=O)CCO

| ion formed | atom | deprotonation enthalpy (kJ/mol) |
| --- | --- | --- |
| C[CH-]C(=O)CCO | C | 1493 |
| CCC(=O)[CH-]CO | C | 1500 |
| CCC(=O)CC[O-] | O | 1537 |

CS(=O)(=O)c1ccnc(S(C)(=O)=O)c1

| ion formed | atom | deprotonation enthalpy (kJ/mol) |
| --- | --- | --- |
| [CH2-]S(=O)(=O)c1ccnc(S(C)(=O)=O)c1 | C | 1459 |
| [CH2-]S(=O)(=O)c1cc(S(C)(=O)=O)ccn1 | C | 1485 |

NCC(=O)SCC1CC1

| ion formed | atom | deprotonation enthalpy (kJ/mol) |
| --- | --- | --- |
| N[CH-]C(=O)SCC1CC1 | C | 1500 |
| [NH-]CC(=O)SCC1CC1 | N | 1614 |

CCC1=CC(S)C1

| ion formed | atom | deprotonation enthalpy (kJ/mol) |
| --- | --- | --- |
| CCC1=CC([S-])C1 | S | 1477 |